Computed isomers (gas phase, 298.15 K):

C6H7N7O4 (±0.3 kcal/mol):

| isomer | ΔH relative to the lowest isomer listed (kcal/mol) |
| --- | --- |
| O/N=C/O[C@H](Cc1nnno1)Oc1cnn[nH]1 | 1.4 |
| O/N=C\O[C@H](Cc1nnno1)Oc1cnn[nH]1 | 0.0 |

C10H7FN2O4 (±0.3 kcal/mol):

| isomer | ΔH relative to the lowest isomer listed (kcal/mol) |
| --- | --- |
| O=C1NC(=O)[C@H]([N+](=O)[O-])[C@@H]1c1ccc(F)cc1 | 0.7 |
| O=C1NC(=O)[C@H](c2ccc(F)cc2)[C@H]1[N+](=O)[O-] | 0.0 |

C14H16O4 (±0.3 kcal/mol):

| isomer | ΔH relative to the lowest isomer listed (kcal/mol) |
| --- | --- |
| C=C[C@H](O/C=C/OC(C)=O)c1ccc(OC)cc1 | 0.3 |
| C=C[C@H](O/C=C\OC(C)=O)c1ccc(OC)cc1 | 0.0 |

C7H14O (±0.4 kcal/mol):

| isomer | ΔH relative to the lowest isomer listed (kcal/mol) |
| --- | --- |
| CO[C@H]1C[C@@H](C)[C@@H]1C | 24.7 |
| C[C@H]1CC[C@@H]1CCO | 20.1 |
| CC[C@H](O)C1CCC1 | 18.3 |
| C1CCCOCCC1 | 15.1 |
| CCOC1CCCC1 | 8.8 |
| OC1CCCCCC1 | 1.9 |
| C[C@H]1C[C@@H](C)O[C@@H]1C | 0.3 |
| C[C@H]1CCO[C@@H](C)C1 | 0.0 |

C7H9NO5 (±0.6 kcal/mol):

| isomer | ΔH relative to the lowest isomer listed (kcal/mol) |
| --- | --- |
| O=C(CC1CC1)OC(=O)C[N+](=O)[O-] | 69.9 |
| COC(=O)/C=N/OC(=O)C[C@H]1CO1 | 59.2 |
| CC(=O)OCC(=O)O/N=C/[C@H]1CO1 | 53.3 |
| COC(=O)/C=N/OC(=O)CC(C)=O | 29.2 |
| CC(=O)C/C=N\OC(=O)CC(=O)O | 14.7 |
| NC(=O)CC(=O)OC(=O)C[C@H]1CO1 | 0.0 |

C14H23N5OS (±0.9 kcal/mol):

| isomer | ΔH relative to the lowest isomer listed (kcal/mol) |
| --- | --- |
| CN(c1nc2c([nH]1)CC[C@H]2CN)C1(/C=N/O)CCSCC1 | 61.1 |
| CC(C)(C)[C@]1(C(=O)Nc2cnnnc2)CNCCC[C@@H]1S | 59.1 |
| C[C@H]1N[C@H]2[C@](C)(CN)CC[C@@]2(NC(=O)c2ncns2)[C@H]1C | 0.0 |

C6H8N2O2 (±0.5 kcal/mol):

| isomer | ΔH relative to the lowest isomer listed (kcal/mol) |
| --- | --- |
| COc1nc(C(C)=O)c[nH]1 | 24.0 |
| CC(=O)c1c[nH]c(CO)n1 | 19.2 |
| CC(=O)c1nc(CO)c[nH]1 | 18.3 |
| COC(=O)c1nc(C)c[nH]1 | 12.1 |
| CC(=O)Oc1c[nH]c(C)n1 | 11.2 |
| CC(=O)Oc1nc(C)c[nH]1 | 10.9 |
| CCc1c[nH]c(C(=O)O)n1 | 0.2 |
| CCc1nc(C(=O)O)c[nH]1 | 0.0 |

C10H16O2 (±0.2 kcal/mol):

| isomer | ΔH relative to the lowest isomer listed (kcal/mol) |
| --- | --- |
| C=C[C@H]1CCCC[C@H]1OC(C)=O | 0.8 |
| C=C[C@H]1CCCC[C@@H]1OC(C)=O | 0.0 |